Distorted molecules, calculated positions (pm) and forces (nN, ±0.014). Atoms in the order of the SMILES, hydrogens last

**COC/C(=N\C[N+](=O)[O-])OC**

Energy above the relaxed shape: 493 zJ

21
positions, forces
C 146.9 49.7 -233.7 4.942 0.395 -0.807
O 113.7 66.9 -100.4 -5.476 1.189 -0.503
C -39.8 79.0 -98.9 6.214 -11.378 5.260
C -75.2 40.2 50.3 -12.243 10.408 -14.275
N -24.5 -14.9 137.4 9.084 -9.574 10.516
C 100.8 -89.2 119.0 2.702 8.974 3.845
N 116.3 -163.3 3.7 5.914 -5.844 -0.261
O 22.0 -202.4 -57.8 -1.254 -0.667 -2.352
O 238.3 -204.4 -3.5 -4.237 0.921 -1.770
O -215.9 90.2 68.7 7.291 -0.577 -1.464
C -252.5 64.0 204.6 -4.295 0.776 -4.823
H 256.1 59.5 -237.2 -0.063 -0.386 0.049
H 116.5 125.4 -300.5 -1.587 2.105 -0.733
H 125.5 -42.2 -284.4 -1.069 -1.721 0.697
H -72.6 168.6 -123.5 -2.251 6.408 -2.091
H -69.0 -11.2 -160.1 -0.581 2.282 0.522
H 131.1 -145.4 205.1 -0.962 -1.147 0.425
H 192.7 -18.8 106.2 -3.003 -0.996 0.986
H -348.0 119.5 189.6 0.336 -0.994 2.741
H -182.7 109.1 270.3 0.534 -0.147 1.564
H -267.3 -43.5 198.6 0.001 -0.023 2.472

**CO[C@@H]1CC[C@@H](SC)C1=O**

Energy above the relaxed shape: 41 zJ

22
positions, forces
C -259.4 95.2 137.1 -2.224 -0.223 1.054
O -120.9 90.4 161.4 -0.822 -0.337 -0.061
C -64.0 -26.7 108.8 3.564 -0.033 0.542
C 80.0 -29.6 163.5 0.262 0.163 0.347
C 157.7 66.0 70.4 1.959 0.870 0.974
C 102.0 40.9 -68.8 0.157 -2.522 2.854
S 183.9 -107.2 -131.1 0.041 -0.667 -1.059
C 104.0 -121.7 -294.3 0.433 0.345 -0.388
C -39.4 -1.1 -39.9 -1.820 0.473 -0.998
O -128.3 -3.1 -122.1 -0.194 -0.195 -0.422
H -297.1 184.8 190.4 0.285 -0.860 -0.601
H -312.7 3.4 179.3 1.157 1.653 -0.719
H -284.1 102.0 30.3 0.254 0.004 0.417
H -120.6 -117.5 129.0 -0.420 0.182 -0.001
H 87.7 3.1 268.3 -0.450 -0.193 -0.577
H 122.6 -129.7 157.3 -0.190 -0.042 -0.145
H 139.3 171.1 99.8 -0.016 -0.827 -0.259
H 269.1 50.2 76.3 -1.719 0.172 -0.148
H 114.0 117.2 -138.1 -0.071 2.337 -1.864
H 123.7 -30.5 -355.2 -0.176 -1.159 0.710
H 147.4 -210.5 -343.5 -0.229 0.767 0.389
H -3.5 -135.7 -282.5 0.218 0.091 -0.043

**C#Cc1ccnc(C#N)n1**

Energy above the relaxed shape: 239 zJ

13
positions, forces
C 266.1 199.5 -27.2 0.023 -0.007 0.012
C 168.7 129.2 -18.5 -0.623 0.230 -0.261
C 50.7 48.6 -10.2 5.651 -4.268 3.420
C -69.0 74.8 -52.5 -0.820 18.406 -8.862
C -179.9 10.0 -49.7 -5.209 -6.363 1.696
N -171.9 -109.7 8.6 -1.078 -1.742 0.533
C -51.0 -142.5 54.1 -0.012 -0.190 0.112
C -40.1 -272.2 117.8 -0.005 0.092 -0.041
N -31.2 -375.6 168.7 -0.002 -0.068 0.029
N 61.3 -71.2 48.8 1.282 -1.240 0.889
H 353.0 260.3 -33.9 -0.013 -0.032 0.009
H -78.0 190.8 -109.3 0.408 -5.239 2.564
H -277.1 38.5 -87.4 0.397 0.424 -0.099